Calculated positions (Å) and forces (eV/Å, ±0.009), distorted molecules. Atoms in the order of the SMILES, hydrogens last

O=CC(=O)CCC(=O)C1CCC1:

Energy above the relaxed shape: 2.818 eV

atom x y z Fx Fy Fz
O1 -2.188 2.982 2.944 0.704 -0.727 -3.544
C2 -2.069 2.870 1.683 -1.168 -1.130 5.173
C3 -2.024 1.516 0.990 -0.118 2.132 -3.453
O4 -2.137 1.604 -0.269 0.177 -0.836 3.338
C5 -1.858 0.277 1.784 6.274 1.519 -2.301
C6 -0.985 -0.673 0.964 -2.223 -4.286 -0.423
C7 0.330 -0.207 0.528 -0.005 -0.282 -0.915
O8 0.703 0.870 0.902 1.031 1.148 0.249
C9 1.089 -1.075 -0.492 1.628 0.506 3.627
C10 2.591 -0.499 -0.787 -1.908 -8.816 -2.512
C11 2.150 -0.990 -2.332 -0.368 -0.644 3.086
C12 0.626 -1.001 -1.894 6.821 6.090 1.794
H13 -2.238 3.742 1.130 0.202 1.156 -1.496
H14 -1.195 0.488 2.594 -0.343 0.617 1.180
H15 -2.708 -0.118 2.035 -4.727 -2.240 1.616
H16 -1.574 -0.984 0.038 0.822 0.206 0.924
H17 -0.785 -1.725 1.520 -0.635 2.288 -0.977
H18 1.106 -2.110 -0.078 0.126 0.583 -0.470
H19 2.600 0.456 -0.711 0.255 6.228 0.601
H20 3.485 -1.049 -0.370 -1.228 0.794 -0.292
H21 2.518 -1.988 -2.546 0.009 -0.133 0.160
H22 2.449 -0.355 -3.078 0.502 1.570 -1.901
H23 0.109 -1.689 -2.222 -5.180 -6.788 -3.214
H24 0.217 -0.052 -2.108 -0.646 1.045 -0.251

C=C/C=C(/Cc1ccccc1)C(=O)S:

Energy above the relaxed shape: 0.542 eV

atom x y z Fx Fy Fz
C1 4.245 0.447 1.572 0.025 0.002 -0.013
C2 2.925 0.389 1.793 0.004 0.028 -0.006
C3 2.053 -0.345 0.896 -0.036 0.015 0.027
C4 0.713 -0.505 0.960 0.330 -0.152 0.316
C5 -0.015 -1.329 -0.067 1.583 -0.230 0.942
C6 -0.820 -0.467 -0.908 -6.400 -2.966 -1.781
C7 -2.185 -1.032 -1.320 2.229 1.346 0.423
C8 -3.030 -0.311 -2.154 0.434 -0.697 0.601
C9 -2.646 0.941 -2.622 0.529 0.612 -0.041
C10 -1.414 1.465 -2.248 -0.826 -0.095 -0.397
C11 -0.568 0.739 -1.415 1.924 1.730 0.121
C12 -0.085 0.127 2.049 0.010 -0.041 -0.073
O13 0.244 1.102 2.678 0.012 0.039 0.026
S14 -1.631 -0.718 2.394 -0.011 -0.015 0.005
H15 4.903 0.989 2.236 -0.005 -0.007 0.003
H16 4.694 -0.042 0.717 -0.009 0.006 0.012
H17 2.486 0.893 2.640 0.002 -0.001 -0.002
H18 2.558 -0.850 0.078 0.015 -0.020 -0.001
H19 0.730 -1.828 -0.688 0.109 -0.124 0.075
H20 -0.590 -2.122 0.417 -0.164 0.166 -0.166
H21 -2.493 -2.000 -0.946 0.102 0.012 0.052
H22 -3.991 -0.721 -2.430 -0.003 -0.030 0.014
H23 -3.304 1.506 -3.266 0.010 0.017 -0.003
H24 -1.110 2.440 -2.601 0.021 -0.025 0.024
H25 0.385 1.157 -1.120 0.117 0.429 -0.159
H26 -1.930 0.123 3.389 -0.003 0.000 0.003

C=C[C@@H](C[C@@H](C=C)C(=O)OC)SC:

Energy above the relaxed shape: 0.353 eV

atom x y z Fx Fy Fz
C1 -1.472 -1.368 2.755 0.021 0.022 -0.040
C2 -0.200 -0.965 2.782 -0.017 -0.013 0.012
C3 0.581 -0.435 1.619 0.001 -0.005 -0.024
C4 -0.112 -0.613 0.274 0.034 -0.072 0.040
C5 0.727 -0.120 -0.919 -0.472 1.337 0.420
C6 1.990 -0.825 -1.059 -2.437 -5.596 -2.016
C7 3.195 -0.456 -0.833 2.585 1.917 0.837
C8 -0.150 -0.209 -2.145 0.070 -0.090 -0.133
O9 -0.205 -1.141 -2.905 0.008 0.015 0.022
O10 -0.926 0.884 -2.261 0.038 -0.002 0.051
C11 -1.840 0.849 -3.363 0.010 -0.039 -0.015
S12 1.058 1.295 1.965 -0.002 -0.002 0.001
C13 -0.549 2.101 1.860 0.007 0.031 0.020
H14 -1.957 -1.716 3.653 -0.008 -0.012 0.025
H15 -2.057 -1.371 1.846 0.004 -0.004 0.012
H16 0.339 -0.978 3.722 0.001 0.002 -0.006
H17 1.552 -0.936 1.589 -0.009 0.001 0.004
H18 -1.066 -0.083 0.278 0.026 -0.003 -0.037
H19 -0.335 -1.675 0.137 0.017 0.014 -0.002
H20 0.978 0.927 -0.750 -0.322 0.205 0.035
H21 1.841 -1.946 -1.434 0.263 2.292 0.776
H22 3.342 0.561 -0.494 0.346 0.107 0.065
H23 4.070 -1.076 -0.954 -0.152 -0.095 -0.047
H24 -1.296 0.784 -4.302 -0.003 0.001 0.016
H25 -2.502 -0.009 -3.277 -0.003 0.006 0.000
H26 -2.399 1.775 -3.306 -0.005 0.013 0.000
H27 -0.412 3.111 2.238 -0.002 -0.022 -0.005
H28 -0.903 2.153 0.833 -0.002 0.000 -0.022
H29 -1.277 1.583 2.482 -0.001 -0.008 0.008